# Calculated isomers (gas phase, 298.15 K)

## C9H14F3NO (±1 kJ/mol)

isomer: enthalpy above the lowest of these (kJ/mol)
CO/C(CC(F)(F)F)=N\CC1CCC1: 21.1
CO/C(CC(F)(F)F)=N/CC1CCC1: 0.0

## C14H19N2OP (±1.2 kJ/mol)

CCc1ccc(P(C)C)c(/C(C)=N/OC#N)c1C: 3.0
CCc1ccc(P(C)C)c(/C(C)=N\OC#N)c1C: 0.0

## C8H15ClN2 (±0.9 kJ/mol)

C[C@@]12NCC[C@H]1CNC[C@@H]2Cl: 17.5
C[C@@]12NCC[C@H]1CNC[C@H]2Cl: 16.7
C[C@@]12NCC[C@@H]1CNC[C@H]2Cl: 7.4
C[C@@]12NCC[C@@H]1CNC[C@@H]2Cl: 0.0

## C9H7F3N2O2 (±1.1 kJ/mol)

O=[N+]([O-])c1ccc(C/N=C\C(F)(F)F)cc1: 12.7
O=[N+]([O-])c1ccc(C/N=C/C(F)(F)F)cc1: 0.0

## C12H12FNO (±1 kJ/mol)

CC(=O)N/C=C\C=C/c1ccc(F)cc1: 9.2
CC(=O)N/C=C/C=C\c1ccc(F)cc1: 8.0
CC(=O)N/C=C\C=C\c1ccc(F)cc1: 2.7
CC(=O)N/C=C/C=C/c1ccc(F)cc1: 0.0

## C5H10O4S (±1.9 kJ/mol)

C[S@@](=O)CC(O)(O)[C@H]1CO1: 188.1
CS(=O)(=O)OCC[C@@H]1CO1: 166.0
CC(=O)COCS(C)(=O)=O: 113.7
CO[C@@H](C[S@@](C)=O)C(=O)O: 96.5
COC(=O)[C@@H](O)C[S@](C)=O: 87.4
CS(=O)(=O)[C@@H](CO)CC=O: 85.6
COCOC(=O)[C@@H](O)SC: 73.1
CS(=O)(=O)CC(=O)CCO: 69.3
CC(=O)CCOS(C)(=O)=O: 40.6
CC(=O)OCCS(C)(=O)=O: 18.2
O=S(=O)(O)OC1CCCC1: 16.9
CO[C@@](O)(CC(=O)O)SC: 0.0